**Computed enthalpies of homolysis (isolated molecules, 298.15 K, machine-learned potential, ±1.8 kJ/mol)**

**FCSCBr**

| bond | radicals formed | enthalpy of homolysis (kJ/mol) |
| --- | --- | --- |
| C-Br | [CH2]SCF + [Br] | 266.1 |
| C-S | FC[S] + [CH2]Br | 304.0 |
| C-S | [CH2]F + [S]CBr | 320.5 |
| C-H | FCS[CH]Br + [H] | 397.1 |
| C-H | F[CH]SCBr + [H] | 406.9 |
| C-F | [F] + [CH2]SCBr | 441.2 |

**N#CCCCN**

| bond | radicals formed | enthalpy of homolysis (kJ/mol) |
| --- | --- | --- |
| C-C | [CH2]CC#N + [CH2]N | 353.8 |
| C-C | [CH2]C#N + [CH2]CN | 354.1 |
| C-N | [CH2]CCC#N + [NH2] | 363.1 |
| C-H | N#CCC[CH]N + [H] | 387.0 |
| C-H | N#C[CH]CCN + [H] | 394.2 |
| N-H | N#CCCC[NH] + [H] | 416.4 |
| C-H | N#CC[CH]CN + [H] | 423.0 |
| C-C | [C]#N + [CH2]CCN | 511.6 |

**CC(F)CC(F)(F)F**

| bond | radicals formed | enthalpy of homolysis (kJ/mol) |
| --- | --- | --- |
| C-C | C[CH]F + [CH2]C(F)(F)F | 386.4 |
| C-C | [CH3] + F[CH]CC(F)(F)F | 386.5 |
| C-H | C[C](F)CC(F)(F)F + [H] | 409.7 |
| C-C | [CH2]C(C)F + F[C](F)F | 419.9 |
| C-H | CC(F)[CH]C(F)(F)F + [H] | 431.6 |
| C-H | [CH2]C(F)CC(F)(F)F + [H] | 433.3 |
| C-F | C[CH]CC(F)(F)F + [F] | 472.8 |
| C-F | CC(F)C[C](F)F + [F] | 530.1 |